Relaxed molecules, computed positions (Å). Atoms in the order of the SMILES, hydrogens last

O[C@@H]1C[C@@H]1/C=C\c1ccc(Cl)cc1

Bonds of each atom but hydrogen, with their lengths:
O1: C2 1.396, H14 0.960
C2: O1 1.396, C3 1.482, C4 1.513, H15 1.082
C3: C2 1.482, C4 1.525, H16 1.080, H17 1.081
C4: C2 1.513, C3 1.525, C5 1.470, H18 1.080
C5: C4 1.470, C6 1.343, H19 1.083
C6: C5 1.343, C7 1.470, H20 1.084
C7: C6 1.470, C8 1.399, C13 1.398
C8: C7 1.399, C9 1.388, H21 1.082
C9: C8 1.388, C10 1.388, H22 1.080
C10: C9 1.388, Cl11 1.733, C12 1.389
Cl11: C10 1.733
C12: C10 1.389, C13 1.389, H23 1.079
C13: C7 1.398, C12 1.389, H24 1.080

Double bond: C5=C6
Aromatic bonds: C7:C8, C7:C13, C8:C9, C9:C10, C10:C12, C12:C13

Angles: O1–C2–C3 116°, O1–C2–C4 120°, C3–C2–C4 61°, C2–C3–C4 60°, C2–C4–C3 58°, C2–C4–C5 119°, C3–C4–C5 119°, C4–C5–C6 127°, C5–C6–C7 127°, C6–C7–C8 119°, C6–C7–C13 123°, C8–C7–C13 118°, C7–C8–C9 121°, C8–C9–C10 119°, C9–C10–Cl11 120°, C9–C10–C12 121°, Cl11–C10–C12 119°, C10–C12–C13 119°, C7–C13–C12 121°

atom x y z
O1 -2.789 -2.816 1.222
C2 -1.406 -2.762 1.036
C3 -0.642 -2.071 2.102
C4 -0.746 -1.438 0.719
C5 -1.582 -0.242 0.541
C6 -1.216 0.914 -0.037
C7 0.116 1.272 -0.545
C8 0.219 2.098 -1.669
C9 1.454 2.468 -2.184
C10 2.608 2.019 -1.558
Cl11 4.156 2.473 -2.190
C12 2.540 1.222 -0.423
C13 1.297 0.858 0.078
H14 -3.207 -2.831 0.358
H15 -0.969 -3.644 0.586
H16 0.310 -2.475 2.412
H17 -1.236 -1.610 2.879
H18 0.140 -1.498 0.105
H19 -2.604 -0.329 0.890
H20 -1.980 1.673 -0.162
H21 -0.683 2.451 -2.152
H22 1.526 3.098 -3.058
H23 3.448 0.905 0.066
H24 1.245 0.267 0.981

C=C[C@@H](OC/C=C/C(C)=O)c1cccs1

Bonds of each atom but hydrogen, with their lengths:
C1: C2 1.330, H16 1.082, H17 1.080
C2: C1 1.330, C3 1.497, H18 1.084
C3: C2 1.497, O4 1.427, C11 1.502, H19 1.096
O4: C3 1.427, C5 1.421
C5: O4 1.421, C6 1.497, H20 1.089, H21 1.094
C6: C5 1.497, C7 1.337, H22 1.084
C7: C6 1.337, C8 1.482, H23 1.083
C8: C7 1.482, C9 1.507, O10 1.216
C9: C8 1.507, H24 1.089, H25 1.090, H26 1.086
O10: C8 1.216
C11: C3 1.502, C12 1.366, S15 1.721
C12: C11 1.366, C13 1.423, H27 1.080
C13: C12 1.423, C14 1.365, H28 1.078
C14: C13 1.365, S15 1.713, H29 1.078
S15: C11 1.721, C14 1.713

Double bonds: C1=C2, C6=C7, C8=O10
Aromatic bonds: C11:C12, C11:S15, C12:C13, C13:C14, C14:S15

Angles: C1–C2–C3 123°, C2–C3–O4 106°, C2–C3–C11 112°, O4–C3–C11 112°, C3–O4–C5 114°, O4–C5–C6 112°, C5–C6–C7 123°, C6–C7–C8 124°, C7–C8–C9 119°, C7–C8–O10 120°, C9–C8–O10 121°, C3–C11–C12 127°, C3–C11–S15 121°, C12–C11–S15 111°, C11–C12–C13 113°, C12–C13–C14 112°, C13–C14–S15 112°, C11–S15–C14 92°

atom x y z
C1 -2.432 2.479 1.113
C2 -1.536 1.739 1.759
C3 -0.642 0.753 1.074
O4 0.694 1.135 1.397
C5 1.686 0.332 0.773
C6 1.696 0.515 -0.713
C7 1.530 -0.491 -1.578
C8 1.530 -0.339 -3.052
C9 1.770 1.024 -3.649
O10 1.328 -1.311 -3.755
C11 -0.931 -0.662 1.487
C12 -1.435 -1.668 0.712
C13 -1.594 -2.890 1.424
C14 -1.197 -2.782 2.725
S15 -0.635 -1.206 3.093
H16 -2.547 2.408 0.039
H17 -3.076 3.169 1.637
H18 -1.422 1.813 2.834
H19 -0.804 0.812 -0.008
H20 2.630 0.668 1.200
H21 1.547 -0.724 1.022
H22 1.831 1.531 -1.067
H23 1.371 -1.503 -1.226
H24 2.728 1.424 -3.320
H25 0.995 1.721 -3.330
H26 1.757 0.938 -4.732
H27 -1.677 -1.536 -0.332
H28 -1.975 -3.800 0.990
H29 -1.195 -3.546 3.485

COC[C@@H](F)N(C)C

Bonds of each atom but hydrogen, with their lengths:
C1: O2 1.408, H9 1.093, H10 1.094, H11 1.086
O2: C1 1.408, C3 1.405
C3: O2 1.405, C4 1.511, H12 1.095, H13 1.096
C4: C3 1.511, F5 1.415, N6 1.414, H14 1.089
F5: C4 1.415
N6: C4 1.414, C7 1.455, C8 1.456
C7: N6 1.455, H15 1.088, H16 1.095, H17 1.088
C8: N6 1.456, H18 1.088, H19 1.087, H20 1.096

Angles: C1–O2–C3 111°, O2–C3–C4 108°, C3–C4–F5 107°, C3–C4–N6 114°, F5–C4–N6 112°, C4–N6–C7 112°, C4–N6–C8 115°, C7–N6–C8 111°

atom x y z
C1 0.844 0.140 -3.262
O2 0.156 0.682 -2.160
C3 0.405 -0.055 -0.990
C4 -0.426 0.547 0.119
F5 -1.771 0.182 -0.124
N6 -0.006 0.165 1.414
C7 -0.740 0.862 2.459
C8 0.001 -1.272 1.651
H9 0.546 -0.896 -3.442
H10 1.927 0.173 -3.108
H11 0.588 0.741 -4.130
H12 0.128 -1.104 -1.136
H13 1.464 -0.002 -0.712
H14 -0.405 1.633 0.042
H15 -0.713 1.933 2.267
H16 -1.786 0.543 2.522
H17 -0.260 0.671 3.417
H18 0.411 -1.456 2.642
H19 0.638 -1.776 0.929
H20 -1.003 -1.710 1.604

CCC[C@@](O)(S)OC

Bonds of each atom but hydrogen, with their lengths:
C1: C2 1.521, H9 1.091, H10 1.090, H11 1.088
C2: C1 1.521, C3 1.519, H12 1.090, H13 1.092
C3: C2 1.519, C4 1.520, H14 1.092, H15 1.092
C4: C3 1.520, O5 1.397, S6 1.833, O7 1.404
O5: C4 1.397, H16 0.962
S6: C4 1.833, H17 1.338
O7: C4 1.404, C8 1.421
C8: O7 1.421, H18 1.085, H19 1.091, H20 1.088

Angles: C1–C2–C3 112°, C2–C3–C4 115°, C3–C4–O5 106°, C3–C4–S6 113°, C3–C4–O7 114°, O5–C4–S6 111°, O5–C4–O7 112°, S6–C4–O7 101°, C4–O7–C8 115°

atom x y z
C1 1.905 0.574 1.781
C2 1.185 -0.226 0.706
C3 0.263 0.654 -0.121
C4 -0.512 -0.078 -1.204
O5 -1.391 0.856 -1.758
S6 0.563 -0.812 -2.495
O7 -1.188 -1.220 -0.746
C8 -2.125 -0.974 0.294
H9 1.194 1.055 2.455
H10 2.521 1.357 1.338
H11 2.554 -0.063 2.379
H12 1.909 -0.707 0.048
H13 0.608 -1.031 1.165
H14 0.831 1.450 -0.607
H15 -0.467 1.151 0.522
H16 -1.785 0.445 -2.533
H17 1.047 0.367 -2.901
H18 -2.677 -1.899 0.421
H19 -1.624 -0.727 1.231
H20 -2.810 -0.172 0.025